## Bonds broken and formed (calculated, isolated molecules, 298.15 K, bond dissociation enthalpies in kcal/mol, ±0.6 kcal/mol)

CC(C)(S)CC1CC1 + ClCl → CCl + CC(S)(Cl)CC1CC1; broken C-C in CC(C)(S)CC1CC1 82.9, Cl-Cl in ClCl 57.8; formed C-Cl in CCl 83.6, C-Cl in CC(S)(Cl)CC1CC1 77.9; ΔH 140.7 - 161.5 = -20.8 kcal/mol

C=CC(C=O)NC(=O)c1ccccc1 + C → C=CC + O=CCNC(=O)c1ccccc1; broken C-C in C=CC(C=O)NC(=O)c1ccccc1 79.6, C-H in C 104.7; formed C-C in C=CC 101.1, C-H in O=CCNC(=O)c1ccccc1 79.5; ΔH 184.3 - 180.6 = 3.7 kcal/mol

CCCC(=O)Nc1cccc(C(=O)OC)c1 + O → COC(=O)c1cccc(NC(=O)CC(C)O)c1 + [H][H]; broken C-H in CCCC(=O)Nc1cccc(C(=O)OC)c1 99.4, O-H in O 118.6; formed C-O in COC(=O)c1cccc(NC(=O)CC(C)O)c1 98.7, H-H in [H][H] 104.1; ΔH 218.0 - 202.8 = 15.2 kcal/mol